Vibrations, computed (gas phase, harmonic):

CC/C(Cc1ccc(C#N)cc1)=N/O, C11H12N2O

Vibrational wavenumbers, cm⁻¹: 20, 40, 65, 83, 127, 144, 212, 222, 242, 265, 308, 383, 400, 408, 418, 433, 474, 548, 549, 582, 616, 656, 708, 751, 788, 814, 841, 858, 876, 936, 958, 976, 998, 1022, 1042, 1097, 1109, 1127, 1165, 1200, 1218, 1230, 1246, 1294, 1315, 1331, 1352, 1378, 1418, 1423, 1446, 1480, 1490, 1501, 1512, 1546, 1611, 1658, 1714, 2279, 3019, 3051, 3054, 3063, 3130, 3131, 3139, 3181, 3197, 3209, 3211, 3845
Zero-point energy: 551.1 kJ/mol
Entropy at 298.15 K (vibrations below 60 cm^-1 counted as 60): 483.9 J/(mol K)
Rotational constants (GHz): 1.378, 0.339, 0.314

CC/C(Cc1ccc(C#N)cc1)=N\O, C11H12N2O

Vibrational wavenumbers, cm⁻¹: 31, 38, 50, 97, 122, 144, 205, 223, 264, 274, 307, 345, 385, 408, 408, 430, 482, 548, 555, 604, 643, 657, 714, 751, 799, 805, 836, 857, 869, 926, 976, 990, 994, 1006, 1041, 1092, 1097, 1127, 1183, 1199, 1218, 1230, 1260, 1299, 1310, 1328, 1354, 1364, 1410, 1412, 1444, 1479, 1491, 1507, 1516, 1546, 1613, 1660, 1706, 2280, 3048, 3049, 3053, 3103, 3109, 3125, 3140, 3183, 3184, 3209, 3210, 3847
Zero-point energy: 551.3 kJ/mol
Entropy at 298.15 K (vibrations below 60 cm^-1 counted as 60): 482.8 J/(mol K)
Rotational constants (GHz): 1.619, 0.330, 0.325

CC/C(Cc1ccc([N+](=O)[O-])cc1)=N/O, C10H12N2O3

Vibrational wavenumbers, cm⁻¹: 18, 35, 56, 62, 87, 128, 183, 217, 230, 281, 293, 312, 360, 388, 417, 418, 451, 486, 529, 556, 614, 640, 667, 707, 752, 782, 821, 828, 853, 872, 881, 938, 960, 985, 1002, 1022, 1037, 1100, 1108, 1123, 1134, 1176, 1201, 1224, 1251, 1293, 1316, 1342, 1354, 1378, 1386, 1418, 1424, 1450, 1479, 1485, 1501, 1511, 1535, 1584, 1648, 1654, 1714, 3020, 3051, 3054, 3061, 3119, 3131, 3137, 3186, 3198, 3233, 3234, 3844
Zero-point energy: 561.8 kJ/mol
Entropy at 298.15 K (vibrations below 60 cm^-1 counted as 60): 502.2 J/(mol K)
Rotational constants (GHz): 1.280, 0.270, 0.260

CCC/C(=N/O)NC(C)=O, C6H12N2O2

Vibrational wavenumbers, cm⁻¹: 42, 52, 59, 101, 126, 168, 189, 252, 293, 313, 322, 350, 394, 445, 573, 605, 658, 670, 704, 751, 857, 880, 914, 958, 1001, 1038, 1059, 1067, 1126, 1130, 1259, 1266, 1310, 1320, 1345, 1385, 1403, 1416, 1421, 1477, 1480, 1497, 1498, 1508, 1513, 1537, 1709, 1779, 3036, 3044, 3055, 3070, 3091, 3113, 3119, 3130, 3131, 3171, 3616, 3869
Zero-point energy: 488.4 kJ/mol
Entropy at 298.15 K (vibrations below 60 cm^-1 counted as 60): 451.2 J/(mol K)
Rotational constants (GHz): 1.368, 1.071, 0.638